Conformers, calculated (gas phase, atoms numbered as in the SMILES, hydrogens last, machine-learned potential, ±0.4 kJ/mol)

CO[C@@H](O)/C=C/C(F)F:

| conformer | shape | relative energy (kJ/mol) |
| --- | --- | --- |
| 1 | C1-O2-C3-O4 67°; O2-C3-O4-H14 65°; O2-C3-C5-C6 0°; C5-C6-C7-F8 -124° | 0.00 |
| 2 | C1-O2-C3-O4 67°; O2-C3-O4-H14 67°; O2-C3-C5-C6 4°; C5-C6-C7-F8 -4° | 1.97 |
| 3 | C1-O2-C3-O4 66°; O2-C3-O4-H14 63°; O2-C3-C5-C6 -141°; C5-C6-C7-F8 -6° | 2.66 |
| 4 | C1-O2-C3-O4 -66°; O2-C3-O4-H14 -61°; O2-C3-C5-C6 -129°; C5-C6-C7-F8 -6° | 5.56 |
| 5 | C1-O2-C3-O4 68°; O2-C3-O4-H14 62°; O2-C3-C5-C6 129°; C5-C6-C7-F8 124° | 6.77 |

CO[C@@H](O)/C=C/C1CCC1:

| conformer | shape | relative energy (kJ/mol) |
| --- | --- | --- |
| 1 | C1-O2-C3-O4 67°; O2-C3-O4-H15 71°; O2-C3-C5-C6 2°; C5-C6-C7-C8 127° | 0.00 |
| 2 | C1-O2-C3-O4 65°; O2-C3-O4-H15 68°; O2-C3-C5-C6 -142°; C5-C6-C7-C8 128° | 0.03 |
| 3 | C1-O2-C3-O4 65°; O2-C3-O4-H15 68°; O2-C3-C5-C6 131°; C5-C6-C7-C8 129° | 3.28 |
| 4 | C1-O2-C3-O4 65°; O2-C3-O4-H15 68°; O2-C3-C5-C6 131°; C5-C6-C7-C8 -53° | 11.33 |

CO[C@@H](O)/C=C/CN:

| conformer | shape | relative energy (kJ/mol) |
| --- | --- | --- |
| 1 | C1-O2-C3-O4 65°; O2-C3-O4-H13 67°; O2-C3-C5-C6 -141°; C5-C6-C7-N8 0°; C6-C7-N8-H18 59° | 0.00 |
| 2 | C1-O2-C3-O4 66°; O2-C3-O4-H13 70°; O2-C3-C5-C6 1°; C5-C6-C7-N8 0°; C6-C7-N8-H18 -59° | 0.07 |
| 3 | C1-O2-C3-O4 66°; O2-C3-O4-H13 73°; O2-C3-C5-C6 0°; C5-C6-C7-N8 -5°; C6-C7-N8-H18 175° | 0.82 |
| 4 | C1-O2-C3-O4 66°; O2-C3-O4-H13 70°; O2-C3-C5-C6 1°; C5-C6-C7-N8 -119°; C6-C7-N8-H18 -63° | 0.87 |
| 5 | C1-O2-C3-O4 66°; O2-C3-O4-H13 68°; O2-C3-C5-C6 131°; C5-C6-C7-N8 0°; C6-C7-N8-H18 -60° | 3.28 |

CO[C@@H](O)/C=C\CN:

| conformer | shape | relative energy (kJ/mol) |
| --- | --- | --- |
| 1 | C1-O2-C3-O4 65°; O2-C3-O4-H13 66°; O2-C3-C5-C6 -70°; C5-C6-C7-N8 1°; C6-C7-N8-H18 63°; hydrogen bond O4-H···N8 1.87 Å; hydrogen bond N8-H···O2 2.24 Å | 0.00 |
| 2 | C1-O2-C3-O4 -60°; O2-C3-O4-H13 86°; O2-C3-C5-C6 -131°; C5-C6-C7-N8 60°; C6-C7-N8-H18 174°; hydrogen bond O4-H···N8 1.83 Å | 7.84 |
| 3 | C1-O2-C3-O4 64°; O2-C3-O4-H13 75°; O2-C3-C5-C6 172°; C5-C6-C7-N8 -135°; C6-C7-N8-H18 67° | 10.82 |
| 4 | C1-O2-C3-O4 65°; O2-C3-O4-H13 74°; O2-C3-C5-C6 174°; C5-C6-C7-N8 -139°; C6-C7-N8-H18 -176° | 10.90 |
| 5 | C1-O2-C3-O4 65°; O2-C3-O4-H13 68°; O2-C3-C5-C6 169°; C5-C6-C7-N8 97°; C6-C7-N8-H18 56° | 11.20 |

CO[C@@H](O)/C=C\O:

| conformer | shape | relative energy (kJ/mol) |
| --- | --- | --- |
| 1 | C1-O2-C3-O4 64°; O2-C3-O4-H12 78°; O2-C3-C5-C6 -1°; C5-C6-O7-H15 1°; hydrogen bond O7-H···O2 1.81 Å | 0.00 |
| 2 | C1-O2-C3-O4 68°; O2-C3-O4-H12 62°; O2-C3-C5-C6 -161°; C5-C6-O7-H15 9°; hydrogen bond O7-H···O4 1.96 Å | 5.64 |
| 3 | C1-O2-C3-O4 -68°; O2-C3-O4-H12 -56°; O2-C3-C5-C6 -121°; C5-C6-O7-H15 -1°; hydrogen bond O7-H···O4 1.83 Å | 6.28 |
| 4 | C1-O2-C3-O4 -59°; O2-C3-O4-H12 -66°; O2-C3-C5-C6 38°; C5-C6-O7-H15 -6°; hydrogen bond O7-H···O2 1.94 Å | 9.22 |
| 5 | C1-O2-C3-O4 66°; O2-C3-O4-H12 -87°; O2-C3-C5-C6 6°; C5-C6-O7-H15 -2°; hydrogen bond O7-H···O2 1.82 Å | 14.24 |

CO[C@@H](O)/C=C/c1ccc(C#N)cc1:

| conformer | shape | relative energy (kJ/mol) |
| --- | --- | --- |
| 1 | C1-O2-C3-O4 67°; O2-C3-O4-H19 67°; O2-C3-C5-C6 2°; C5-C6-C7-C8 11° | 0.00 |
| 2 | C1-O2-C3-O4 66°; O2-C3-O4-H19 63°; O2-C3-C5-C6 -142°; C5-C6-C7-C8 164° | 0.57 |
| 3 | C1-O2-C3-O4 -66°; O2-C3-O4-H19 -61°; O2-C3-C5-C6 -131°; C5-C6-C7-C8 168° | 4.27 |
| 4 | C1-O2-C3-O4 66°; O2-C3-O4-H19 67°; O2-C3-C5-C6 137°; C5-C6-C7-C8 -163° | 4.50 |
| 5 | C1-O2-C3-O4 -56°; O2-C3-O4-H19 -63°; O2-C3-C5-C6 31°; C5-C6-C7-C8 178° | 8.80 |